(AgF)2 clusters by shape (±0.017 eV), calculated:

shape,neighbours per atom,length × width × height (Å),energy above the lowest (eV)
flat ring,2.0,2.3 × 2.2 × 0.0,0.00
chain,1.5,6.1 × 0.0 × 0.0,0.65

Lowest (Å):
atom,x,y,z
Ag,0.014,-0.026,-0.017
F,0.082,-0.107,2.162
F,-0.045,2.154,-0.050
Ag,0.021,2.073,2.129

* * *

(CaO)6 clusters by shape (machine-learned potential, ±0.017 eV):

| shape | neighbours per atom | length × width × height (Å) | energy above the lowest (eV) |
| --- | --- | --- | --- |
| flat sheet | 2.7 | 10.8 × 2.4 × 0.1 | 4.02 |
| six-sided drum | 3.0 | 4.3 × 3.8 × 2.2 | 0.35 |
| flat ring | 2.0 | 7.8 × 7.8 × 0.0 | 7.00 |
| block of 2 × 2 × 3 atoms | 3.3 | 4.4 × 2.4 × 2.4 | 0.00 |

Lowest (Å):
atom,x,y,z
Ca,-1.866,-1.509,1.029
O,2.554,-0.300,-0.710
Ca,1.690,1.249,-1.910
O,0.053,-0.432,1.134
Ca,-0.910,1.300,-0.093
O,-2.731,0.041,-0.170
Ca,1.960,0.670,1.105
O,-1.281,-2.484,-0.786
Ca,-2.138,-0.929,-1.985
O,-0.230,0.173,-2.016
Ca,0.733,-1.560,-0.789
O,1.104,2.224,-0.096

* * *

(MgS)4 clusters by shape (machine-learned potential, ±0.4 kcal/mol):

| shape | neighbours per atom | length × width × height (Å) | energy above the lowest (kcal/mol) |
| --- | --- | --- | --- |
| cube | 3.0 | 2.9 × 2.9 × 2.9 | 0.0 |
| flat sheet | 2.5 | 6.9 × 3.1 × 0.0 | 45.2 |
| flat ring | 2.0 | 4.9 × 4.9 × 0.0 | 41.0 |

Lowest (Å):
8
Mg4S4
Mg      0.232      0.209      0.219
S      -0.072     -0.094      2.586
S      -0.110      2.570     -0.090
Mg      0.190      2.278      2.279
S       2.606     -0.053     -0.076
Mg      2.292      0.249      2.290
Mg      2.262      2.310      0.221
S       2.551      2.623      2.589

* * *

(MgS)6 clusters by shape (from a machine-learned potential, ±0.4 kcal/mol):

| shape | neighbours per atom | length × width × height (Å) | energy above the lowest (kcal/mol) |
| --- | --- | --- | --- |
| flat ring | 2.0 | 9.0 × 7.8 × 0.0 | 111.0 |
| six-sided drum | 3.0 | 5.0 × 4.4 × 2.8 | 0.0 |
| flat sheet | 2.7 | 11.4 × 3.1 × 0.1 | 77.5 |
| block of 2 × 2 × 3 atoms | 3.3 | 4.9 × 3.0 × 2.9 | 6.2 |

Lowest (Å):
atom,x,y,z
Mg,-2.317,1.872,-0.684
Mg,0.412,0.571,1.376
S,-0.797,-1.087,2.547
S,-4.039,0.457,0.101
S,-0.205,2.504,0.165
Mg,-2.815,-1.155,1.320
S,1.540,-0.753,-0.339
S,-1.705,0.791,-2.787
S,-2.293,-2.800,-0.408
Mg,0.314,0.855,-1.561
Mg,-2.915,-0.866,-1.617
Mg,-0.182,-2.168,0.445

* * *

(RbF)2 clusters by shape (±0.017 eV):

shape	neighbours per atom	length × width × height (Å)	energy above the lowest (eV)
chain	1.5	7.4 × 0.1 × 0.0	1.18
flat ring	2.0	2.8 × 2.5 × 0.0	0.00

Lowest (Å):
4
Rb2F2
Rb      0.202     -0.682      0.789
Rb     -1.520     -1.282     -2.442
F      -0.836      0.631     -1.030
F      -0.486     -2.595     -0.619

* * *

(RbF)4 clusters by shape (machine-learned potential, ±1.7 kJ/mol):

| shape | neighbours per atom | length × width × height (Å) | energy above the lowest (kJ/mol) |
| --- | --- | --- | --- |
| flat ring | 2.0 | 6.0 × 5.9 × 0.0 | 114 |
| flat sheet | 2.5 | 7.6 × 2.9 × 0.1 | 84 |
| cube | 3.0 | 2.8 × 2.8 × 2.7 | 0 |

Lowest (Å):
atom,x,y,z
Rb,0.066,0.046,0.061
F,0.195,0.172,2.643
F,0.166,2.629,0.169
Rb,0.070,2.754,2.752
F,2.648,0.174,0.165
Rb,2.778,0.073,2.747
Rb,2.747,2.756,0.032
F,2.652,2.654,2.616